## Conformers (computed, isolated molecules, atoms numbered as in the SMILES, hydrogens last, ±0.004 eV)

### Oc1ccc2ocnc2c1

conformer: shape, ΔE (eV)
1: H11-O1-C2-C3 180°, 0.000
2: H11-O1-C2-C3 0°, 0.017

### Oc1cccc(C#Cc2nnoc2C#CC(F)(F)F)c1

1: H21-O1-C2-C3 180°, 0.000
2: H21-O1-C2-C3 180°, 0.001
3: H21-O1-C2-C3 180°, 0.002
4: H21-O1-C2-C3 1°, 0.008
5: H21-O1-C2-C3 1°, 0.010

### Oc1cccc(C(F)(F)S)c1

1: H12-O1-C2-C3 -180°; C5-C6-C7-F8 -34°; C6-C7-S10-H16 180°, 0.000
2: H12-O1-C2-C3 0°; C5-C6-C7-F8 -33°; C6-C7-S10-H16 -180°, 0.011
3: H12-O1-C2-C3 180°; C5-C6-C7-F8 -146°; C6-C7-S10-H16 -42°, 0.037
4: H12-O1-C2-C3 1°; C5-C6-C7-F8 -147°; C6-C7-S10-H16 -42°, 0.051

### Oc1cccc(/C=N\c2cccc3ncncc23)c1

1: H20-O1-C2-C3 -180°; C5-C6-C7-N8 161°; C7-N8-C9-C10 -74°, 0.000
2: H20-O1-C2-C3 177°; C5-C6-C7-N8 -165°; C7-N8-C9-C10 -107°, 0.003
3: H20-O1-C2-C3 0°; C5-C6-C7-N8 -32°; C7-N8-C9-C10 -64°, 0.031
4: H20-O1-C2-C3 -1°; C5-C6-C7-N8 21°; C7-N8-C9-C10 -112°, 0.034
5: H20-O1-C2-C3 -180°; C5-C6-C7-N8 1°; C7-N8-C9-C10 -94°, 0.046

### Oc1cccc(CCC[C@H]2CC[C@H]3CC[C@H]4CCC[C@]34C2)c1

1: H23-O1-C2-C3 180°; C5-C6-C7-C8 -110°; C6-C7-C8-C9 56°; C7-C8-C9-C10 58°; C8-C9-C10-C11 63°; C9 on C10 equatorial; C14 on C13 axial; C19 on C20 axial; C16 on C20 equatorial, 0.000
2: H23-O1-C2-C3 0°; C5-C6-C7-C8 -86°; C6-C7-C8-C9 -176°; C7-C8-C9-C10 -54°; C8-C9-C10-C11 -179°; C9 on C10 equatorial; C14 on C13 axial; C19 on C20 axial; C16 on C20 equatorial, 0.008
3: H23-O1-C2-C3 180°; C5-C6-C7-C8 -79°; C6-C7-C8-C9 -67°; C7-C8-C9-C10 -177°; C8-C9-C10-C11 168°; C9 on C10 equatorial; C14 on C13 axial; C19 on C20 axial; C16 on C20 equatorial, 0.021
4: H23-O1-C2-C3 0°; C5-C6-C7-C8 92°; C6-C7-C8-C9 -179°; C7-C8-C9-C10 178°; C8-C9-C10-C11 65°; C9 on C10 equatorial; C14 on C13 axial; C19 on C20 axial; C16 on C20 equatorial, 0.028
5: H23-O1-C2-C3 179°; C5-C6-C7-C8 -97°; C6-C7-C8-C9 177°; C7-C8-C9-C10 58°; C8-C9-C10-C11 58°; C9 on C10 equatorial; C14 on C13 axial; C19 on C20 axial; C16 on C20 equatorial, 0.036

### Oc1cccc(CCC[C@H]2CC[C@H]3CC[C@@H]4CCC[C@@]43C2)c1

1: H23-O1-C2-C3 1°; C5-C6-C7-C8 73°; C6-C7-C8-C9 54°; C7-C8-C9-C10 62°; C8-C9-C10-C11 73°, 0.000
2: H23-O1-C2-C3 180°; C5-C6-C7-C8 -71°; C6-C7-C8-C9 -61°; C7-C8-C9-C10 -177°; C8-C9-C10-C11 -180°, 0.000
3: H23-O1-C2-C3 180°; C5-C6-C7-C8 -110°; C6-C7-C8-C9 64°; C7-C8-C9-C10 -177°; C8-C9-C10-C11 179°, 0.010
4: H23-O1-C2-C3 180°; C5-C6-C7-C8 81°; C6-C7-C8-C9 179°; C7-C8-C9-C10 -177°; C8-C9-C10-C11 178°, 0.013
5: H23-O1-C2-C3 180°; C5-C6-C7-C8 -76°; C6-C7-C8-C9 -63°; C7-C8-C9-C10 -179°; C8-C9-C10-C11 -58°, 0.046